Calculated electron affinities of radicals (gas phase, 298.15 K, ±1.8 kJ/mol)

radical: anion | electron affinity (kJ/mol)
C=C[C](F)C=O: C=C[C-](F)C=O | 191